Calculated conformers (isolated molecules, atoms numbered as in the SMILES, hydrogens last, machine-learned potential, ±0.1 kcal/mol):

COC(=O)c1nnn([C@](C)(C#N)CCC[C@H]2CCO[C@H](O)C2)n1:

| conformer | shape | ΔE (kcal/mol) |
| --- | --- | --- |
| 1 | C1-O2-C3-O4 1°; O2-C3-C5-N6 6°; N7-N8-C9-C10 -43°; N8-C9-C13-C14 54°; C9-C13-C14-C15 -92°; C15 on C16 equatorial; O21 on C20 axial | 0.00 |
| 2 | C1-O2-C3-O4 0°; O2-C3-C5-N6 -6°; N7-N8-C9-C10 -96°; N8-C9-C13-C14 63°; C9-C13-C14-C15 178°; C15 on C16 equatorial; O21 on C20 axial | 0.38 |
| 3 | C1-O2-C3-O4 0°; O2-C3-C5-N6 -180°; N7-N8-C9-C10 -169°; N8-C9-C13-C14 -63°; C9-C13-C14-C15 171°; C15 on C16 equatorial; O21 on C20 axial | 1.10 |
| 4 | C1-O2-C3-O4 0°; O2-C3-C5-N6 -4°; N7-N8-C9-C10 -143°; N8-C9-C13-C14 -169°; C9-C13-C14-C15 -62°; C15 on C16 equatorial; O21 on C20 axial | 2.54 |
| 5 | C1-O2-C3-O4 0°; O2-C3-C5-N6 -4°; N7-N8-C9-C10 -133°; N8-C9-C13-C14 -179°; C9-C13-C14-C15 -170°; C15 on C16 equatorial; O21 on C20 axial | 2.64 |

COC(=O)c1nnn([C@](C)(C#N)CCC[C@H]2CCO[C@@H](O)C2)n1:

| conformer | shape | ΔE (kcal/mol) |
| --- | --- | --- |
| 1 | C1-O2-C3-O4 0°; O2-C3-C5-N6 -180°; N7-N8-C9-C10 -120°; N8-C9-C13-C14 179°; C9-C13-C14-C15 -172°; C15 on C16 equatorial; O21 on C20 equatorial | 0.00 |
| 2 | C1-O2-C3-O4 0°; O2-C3-C5-N6 -176°; N7-N8-C9-C10 -157°; N8-C9-C13-C14 -74°; C9-C13-C14-C15 77°; C15 on C16 equatorial; O21 on C20 equatorial | 1.23 |
| 3 | C1-O2-C3-O4 0°; O2-C3-C5-N6 -2°; N7-N8-C9-C10 134°; N8-C9-C13-C14 44°; C9-C13-C14-C15 64° | 2.00 |
| 4 | C1-O2-C3-O4 0°; O2-C3-C5-N6 -178°; N7-N8-C9-C10 134°; N8-C9-C13-C14 61°; C9-C13-C14-C15 93°; C15 on C16 equatorial; O21 on C20 equatorial | 2.41 |
| 5 | C1-O2-C3-O4 0°; O2-C3-C5-N6 1°; N7-N8-C9-C10 -176°; N8-C9-C13-C14 -59°; C9-C13-C14-C15 175° | 3.17 |

COC(=O)c1nnn([C@](C)(C#N)CCC[C@@H]2CCO[C@@H](O)C2)n1:

| conformer | shape | ΔE (kcal/mol) |
| --- | --- | --- |
| 1 | C1-O2-C3-O4 0°; O2-C3-C5-N6 7°; N7-N8-C9-C10 5°; N8-C9-C13-C14 -61°; C9-C13-C14-C15 172°; C15 on C16 equatorial; O21 on C20 axial | 0.00 |
| 2 | C1-O2-C3-O4 0°; O2-C3-C5-N6 178°; N7-N8-C9-C10 -4°; N8-C9-C13-C14 -59°; C9-C13-C14-C15 177°; C15 on C16 equatorial; O21 on C20 axial | 0.35 |
| 3 | C1-O2-C3-O4 0°; O2-C3-C5-N6 6°; N7-N8-C9-C10 -38°; N8-C9-C13-C14 52°; C9-C13-C14-C15 -89°; C15 on C16 equatorial; O21 on C20 axial | 0.46 |
| 4 | C1-O2-C3-O4 1°; O2-C3-C5-N6 -178°; N7-N8-C9-C10 -10°; N8-C9-C13-C14 179°; C9-C13-C14-C15 -174°; C15 on C16 equatorial; O21 on C20 axial | 0.77 |
| 5 | C1-O2-C3-O4 0°; O2-C3-C5-N6 1°; N7-N8-C9-C10 -172°; N8-C9-C13-C14 -73°; C9-C13-C14-C15 62°; C15 on C16 equatorial; O21 on C20 axial | 1.21 |

COC(=O)c1nnn(C(C)=O)n1:

| conformer | shape | ΔE (kcal/mol) |
| --- | --- | --- |
| 1 | C1-O2-C3-O4 0°; O2-C3-C5-N6 -180°; N7-N8-C9-C10 0° | 0.00 |
| 2 | C1-O2-C3-O4 0°; O2-C3-C5-N6 0°; N7-N8-C9-C10 179° | 0.04 |
| 3 | C1-O2-C3-O4 0°; O2-C3-C5-N6 -1°; N7-N8-C9-C10 0° | 0.16 |
| 4 | C1-O2-C3-O4 0°; O2-C3-C5-N6 -180°; N7-N8-C9-C10 -180° | 0.45 |